# Reaction enthalpies from bond strengths, calculated (isolated molecules, 298.15 K, bond dissociation enthalpies in kcal/mol, ±0.5 kcal/mol)

C=CC([SiH3])OC=CC1CO1 + F (hydrogen fluoride) -> C=CF + [SiH3]COC=CC1CO1: ΔH 13.7 kcal/mol
  broken: C-C in C=CC([SiH3])OC=CC1CO1 93.4, F-H in F (hydrogen fluoride) 136.3
  formed: C-F in C=CF 124.1, C-H in [SiH3]COC=CC1CO1 91.9

C#CC1CCO1 + CCl (chloromethane) -> CC#CC1CCO1 + Cl (hydrogen chloride): ΔH -12.1 kcal/mol
  broken: C-H in C#CC1CCO1 133.1, C-Cl in CCl (chloromethane) 83.6
  formed: C-C in CC#CC1CCO1 125.8, H-Cl in Cl (hydrogen chloride) 103.0